Bond strengths of COOC(=O)CC=O (calculated, gas phase, 298.15 K, some bonds left out, ±1.9 kJ/mol)

bond: radicals formed | bond dissociation enthalpy (kJ/mol)
C-H: COOC(=O)[CH]C=O + hydrogen atom, [H] | 382.8
C-H: COOC(=O)C[C]=O + hydrogen atom, [H] | 375.9
C-C: [CH2]C(=O)OOC + formyl radical, [CH]=O | 325.9
C-O: CO[O] + O=[C]CC=O | 325.1
C-O: methyl radical, [CH3] + [O]OC(=O)CC=O | 315.1
O-O: methoxy radical, C[O] + [O]C(=O)CC=O | 159.3